Bond dissociation enthalpy by substituent, calculated (gas phase, 298.15 K, ±0.02 eV):

substituent: molecule, product, bond dissociation enthalpy (eV)
ethyl: CCc1ccc2cccc(SC)c2c1, CCc1ccc2cc[c]c(SC)c2c1 + [H], 4.906
acetamido: CSc1cccc2ccc(NC(C)=O)cc12, CSc1[c]ccc2ccc(NC(C)=O)cc12 + [H], 4.906
ethynyl: C#Cc1ccc2cccc(SC)c2c1, C#Cc1ccc2cc[c]c(SC)c2c1 + [H], 4.913
carbamoyl: CSc1cccc2ccc(C(N)=O)cc12, CSc1[c]ccc2ccc(C(N)=O)cc12 + [H], 4.916
methylsulfonyl: CSc1cccc2ccc(S(C)(=O)=O)cc12, CSc1[c]ccc2ccc(S(C)(=O)=O)cc12 + [H], 4.921

carbamoyl: NC(=O)CC(O)F, NC(=O)[CH]C(O)F + [H], 4.275
benzyl: OC(F)CCc1ccccc1, OC(F)[CH]Cc1ccccc1 + [H], 4.365
allyl: C=CCCC(O)F, C=CC[CH]C(O)F + [H], 4.377
aminomethyl: NCCC(O)F, NC[CH]C(O)F + [H], 4.424
H: CC(O)F, [CH2]C(O)F + [H], 4.515

H: OCN1CCNCC1, OCN1C[CH]NCC1 + [H], 4.028
ethyl: CCN1CCN(CO)CC1, CCN1[CH]CN(CO)CC1 + [H], 4.036
dimethylamino: CN(C)N1CCN(CO)CC1, CN(C)N1[CH]CN(CO)CC1 + [H], 4.041
acetamido: CC(=O)NN1CCN(CO)CC1, CC(=O)NN1[CH]CN(CO)CC1 + [H], 4.121
amino: NN1CCN(CO)CC1, NN1[CH]CN(CO)CC1 + [H], 4.126